# Electron affinities of radicals (computed, isolated molecules, 298.15 K, ±0.02 eV)

radical: anion, electron affinity (eV)
[O]B(O)CC(O)(O)O: [O-]B(O)CC(O)(O)O, 3.939
[O]C(O)(O)CB(O)O: [O-]C(O)(O)CB(O)O, 3.742
[CH2]C(=O)OCC(C)CF: [CH2-]C(=O)OCC(C)CF, 1.905